Conformers, calculated (isolated molecules, atoms numbered as in the SMILES, hydrogens last, machine-learned potential, ±0.4 kJ/mol)

C[Si](C)(C)CSC(=O)CC#N:

{"conformer": "1", "shape": "C1-Si2-C5-S6 58°; Si2-C5-S6-C7 -90°; C5-S6-C7-O8 -6°; S6-C7-C9-C10 -90°", "relative_energy_kj_per_mol": 0.0}
{"conformer": "2", "shape": "C1-Si2-C5-S6 -175°; Si2-C5-S6-C7 90°; C5-S6-C7-O8 4°; S6-C7-C9-C10 -150°", "relative_energy_kj_per_mol": 1.9}
{"conformer": "3", "shape": "C1-Si2-C5-S6 -58°; Si2-C5-S6-C7 92°; C5-S6-C7-O8 1°; S6-C7-C9-C10 173°", "relative_energy_kj_per_mol": 2.6}
{"conformer": "4", "shape": "C1-Si2-C5-S6 178°; Si2-C5-S6-C7 171°; C5-S6-C7-O8 -3°; S6-C7-C9-C10 151°", "relative_energy_kj_per_mol": 3.5}
{"conformer": "5", "shape": "C1-Si2-C5-S6 -61°; Si2-C5-S6-C7 -178°; C5-S6-C7-O8 -2°; S6-C7-C9-C10 -93°", "relative_energy_kj_per_mol": 3.7}

Nc1cncc(NC(=O)Nc2cnc(OC(F)(F)F)nn2)n1:

{"conformer": "1", "shape": "H23-N1-C2-C3 -166°; C5-C6-N7-C8 178°; C6-N7-C8-O9 -178°; N7-C8-N10-C11 -179°; C8-N10-C11-C12 -1°; hydrogen bond N10-H···N22 1.87 Å", "relative_energy_kj_per_mol": 0.0}
{"conformer": "2", "shape": "H23-N1-C2-C3 166°; C5-C6-N7-C8 -176°; C6-N7-C8-O9 177°; N7-C8-N10-C11 179°; C8-N10-C11-C12 2°; hydrogen bond N10-H···N22 1.87 Å", "relative_energy_kj_per_mol": 1.2}

CN(CC#N)C(=O)Cc1ccccc1:

{"conformer": "1", "shape": "C1-N2-C3-C4 -68°; C1-N2-C6-O7 168°; N2-C6-C8-C9 72°; C6-C8-C9-C10 -142°", "relative_energy_kj_per_mol": 0.0}
{"conformer": "2", "shape": "C1-N2-C3-C4 -61°; C1-N2-C6-O7 175°; N2-C6-C8-C9 -76°; C6-C8-C9-C10 135°", "relative_energy_kj_per_mol": 1.4}
{"conformer": "3", "shape": "C1-N2-C3-C4 -66°; C1-N2-C6-O7 -173°; N2-C6-C8-C9 -73°; C6-C8-C9-C10 -46°", "relative_energy_kj_per_mol": 1.5}
{"conformer": "4", "shape": "C1-N2-C3-C4 -66°; C1-N2-C6-O7 -172°; N2-C6-C8-C9 -71°; C6-C8-C9-C10 140°", "relative_energy_kj_per_mol": 1.6}
{"conformer": "5", "shape": "C1-N2-C3-C4 -67°; C1-N2-C6-O7 -7°; N2-C6-C8-C9 -74°; C6-C8-C9-C10 -45°", "relative_energy_kj_per_mol": 4.8}

CCC(=O)N(C#N)c1cnsc1/C=N/O:

{"conformer": "1", "shape": "C1-C2-C3-O4 2°; C2-C3-N5-C6 -4°; C3-N5-C8-C9 119°; S11-C12-C13-N14 0°; C13-N14-O15-H23 179°", "relative_energy_kj_per_mol": 0.0}
{"conformer": "2", "shape": "C1-C2-C3-O4 -2°; C2-C3-N5-C6 -1°; C3-N5-C8-C9 52°; S11-C12-C13-N14 1°; C13-N14-O15-H23 -179°", "relative_energy_kj_per_mol": 0.5}
{"conformer": "3", "shape": "C1-C2-C3-O4 -2°; C2-C3-N5-C6 6°; C3-N5-C8-C9 107°; S11-C12-C13-N14 179°; C13-N14-O15-H23 179°", "relative_energy_kj_per_mol": 3.2}
{"conformer": "4", "shape": "C1-C2-C3-O4 98°; C2-C3-N5-C6 -3°; C3-N5-C8-C9 54°; S11-C12-C13-N14 0°; C13-N14-O15-H23 -180°", "relative_energy_kj_per_mol": 3.2}
{"conformer": "5", "shape": "C1-C2-C3-O4 -97°; C2-C3-N5-C6 2°; C3-N5-C8-C9 51°; S11-C12-C13-N14 1°; C13-N14-O15-H23 -179°", "relative_energy_kj_per_mol": 3.5}